Tautomers, calculated (isolated molecules, 298.15 K, ±0.6 kcal/mol)

tautomer A: tautomer B; ΔH (A to B) (kcal/mol); ΔG (A to B) (kcal/mol)
NC(=O)c1nc2ccc([N+](=O)[O-])cc2[nH]1: N=C(O)C1N=c2ccc([N+](=O)[O-])cc2=N1; 54.0; 53.9
NC(=O)c1nc2ccc([N+](=O)[O-])cc2[nH]1: NC(O)=C1N=c2ccc([N+](=O)[O-])cc2=N1; 21.9; 22.3
NC(=O)c1nc2ccc([N+](=O)[O-])cc2[nH]1: NC(=O)c1nc2cc([N+](=O)[O-])ccc2[nH]1; -0.2; -0.2
NC(=O)c1nc2ccc([N+](=O)[O-])cc2[nH]1: N=C(O)c1nc2cc([N+](=O)[O-])ccc2[nH]1; 12.1; 12.6
CC(C)c1cc(-c2ccccc2)n[nH]1: CC(C)c1cc(-c2ccccc2)[nH]n1; 0.2; 0.1
NCC(=O)CC(O)c1ccccc1: NCC(O)=CC(O)c1ccccc1; 10.6; 11.2
NCC(=O)CC(O)c1ccccc1: NC=C(O)CC(O)c1ccccc1; 7.0; 8.1
NCC(=O)CC(O)c1ccccc1: N=CC(O)CC(O)c1ccccc1; 8.9; 10.1